Distorted molecules: calculated positions (Å), displacements from the relaxed shape (Å), forces (eV/Å, ±0.009) and work on the way back, half of force times distance (eV); atoms in the order of the SMILES, hydrogens last

CC(=O)CCC(=S)OCc1ccc(Cl)cc1:

29
positions, displacements, forces, work
C -3.01 -0.99 2.03 0.00 0.00 0.00 0.55 -0.39 -1.02 0.00
C -1.54 -1.39 1.61 0.04 -0.05 -0.13 -6.01 6.76 17.75 1.44
O -1.22 -1.75 0.66 0.00 0.00 0.00 5.08 -5.82 -15.40 0.00
C -0.59 -1.13 2.87 0.00 0.00 0.00 0.23 -0.45 -1.01 0.00
C 0.84 -1.15 2.38 0.00 0.00 0.00 0.09 0.10 0.24 0.00
C 1.16 -0.01 1.44 0.00 0.00 0.00 0.01 0.01 0.11 0.00
S 0.56 1.51 1.59 0.00 0.00 0.00 0.00 -0.01 -0.02 0.00
O 2.01 -0.41 0.51 0.00 0.00 0.00 0.05 0.00 -0.09 0.00
C 2.43 0.52 -0.50 0.00 0.00 0.00 -0.01 -0.01 0.02 0.00
C 1.37 0.75 -1.54 0.00 0.00 0.00 0.05 0.01 0.02 0.00
C 1.38 1.93 -2.27 0.00 0.00 0.00 -0.02 -0.01 -0.02 0.00
C 0.45 2.15 -3.28 0.00 0.00 0.00 -0.01 -0.01 0.00 0.00
C -0.51 1.18 -3.54 0.00 0.00 0.00 0.02 0.02 -0.01 0.00
Cl -1.68 1.46 -4.79 0.00 0.00 0.00 0.00 0.00 0.02 0.00
C -0.55 0.01 -2.80 0.00 0.00 0.00 -0.02 -0.02 0.00 0.00
C 0.39 -0.21 -1.81 0.00 0.00 0.00 -0.03 0.02 -0.01 0.00
H -3.32 -1.40 3.00 0.00 0.00 0.00 0.26 -0.13 -0.06 0.00
H -3.66 -1.36 1.24 0.00 0.00 0.00 -0.32 0.07 0.06 0.00
H -3.10 0.09 2.10 0.00 0.00 0.00 0.16 -0.05 -0.09 0.00
H -0.82 -0.20 3.38 0.00 0.00 0.00 -0.19 -0.01 -0.27 0.00
H -0.75 -1.93 3.60 0.00 0.00 0.00 -0.07 -0.04 -0.15 0.00
H 1.06 -2.08 1.85 0.00 0.00 0.00 0.04 -0.02 0.00 0.00
H 1.53 -1.08 3.22 0.00 0.00 0.00 0.10 -0.01 -0.04 0.00
H 3.31 0.05 -0.93 0.00 0.00 0.00 0.01 0.00 -0.01 0.00
H 2.71 1.46 -0.02 0.00 0.00 0.00 -0.01 -0.01 0.00 0.00
H 2.12 2.69 -2.06 0.00 0.00 0.00 0.01 0.00 0.00 0.00
H 0.46 3.07 -3.85 0.00 0.00 0.00 0.00 0.00 0.00 0.00
H -1.32 -0.73 -3.01 0.00 0.00 0.00 0.00 0.01 0.00 0.00
H 0.35 -1.12 -1.22 0.00 0.00 0.00 0.02 0.00 -0.02 0.00

Sum of the work: 1.44 eV. Energy above the relaxed shape: 1.27 eV

C/N=C(\CC#N)Cc1ccc(N)cc1:

27
positions, displacements, forces, work
C -3.79 -0.76 -0.58 0.01 0.03 -0.02 0.48 -1.07 -0.27 0.01
N -2.96 0.11 0.23 -0.03 0.03 0.02 1.11 -0.35 -1.13 0.03
C -1.84 0.48 -0.28 0.01 -0.04 0.03 -0.19 0.93 -0.48 0.03
C -1.32 0.16 -1.78 0.04 0.00 -0.07 -2.70 -2.48 2.54 0.14
C -0.81 1.30 -2.36 -0.02 0.00 0.05 4.35 8.51 -6.19 0.20
N -0.32 2.26 -3.02 0.03 0.04 -0.07 -3.39 -6.36 4.64 0.34
C -0.97 1.40 0.55 -0.04 0.03 0.04 1.17 -3.97 0.12 0.08
C 0.40 0.67 0.72 0.00 -0.01 0.01 -2.23 0.52 1.39 0.00
C 0.48 -0.43 1.54 -0.01 0.02 0.02 1.96 -0.68 -0.37 0.02
C 1.67 -1.12 1.73 -0.03 0.00 0.05 2.20 2.95 -2.72 0.10
C 2.92 -0.69 1.06 0.07 -0.01 0.03 -4.45 2.88 -1.36 0.19
N 4.08 -1.31 1.21 0.01 0.01 -0.03 1.65 -2.48 0.88 0.02
C 2.82 0.47 0.17 0.05 0.02 -0.05 -3.09 -2.00 3.56 0.19
C 1.54 1.13 0.17 -0.02 0.01 0.11 3.28 1.22 -3.42 0.21
H -4.60 -0.98 0.07 0.07 0.05 0.03 -0.81 -0.49 -0.16 0.04
H -4.13 -0.31 -1.52 0.02 0.00 -0.04 -0.19 0.30 0.20 0.01
H -3.29 -1.73 -0.91 0.02 0.00 -0.08 -0.39 1.01 0.69 0.03
H -2.20 -0.29 -2.36 -0.04 -0.03 -0.04 1.41 0.65 0.64 0.05
H -0.53 -0.58 -1.66 0.05 0.02 -0.04 -0.01 -0.20 -0.15 0.00
H -1.48 1.54 1.49 -0.06 -0.01 0.02 -0.07 0.37 0.32 0.00
H -0.75 2.24 0.02 0.02 -0.09 0.00 0.18 2.70 -1.19 0.12
H -0.36 -0.83 2.01 0.03 -0.02 -0.02 -1.60 -0.48 0.81 0.03
H 1.74 -1.95 2.32 -0.01 0.05 0.00 -0.02 -2.17 1.65 0.05
H 4.73 -1.19 0.44 -0.01 0.01 -0.05 -0.02 -0.35 0.39 0.01
H 3.99 -2.27 1.59 -0.01 0.01 0.08 0.58 1.17 -0.67 0.02
H 3.67 0.88 -0.27 0.02 0.07 0.02 1.05 0.55 -0.78 -0.02
H 1.52 1.99 -0.56 0.01 0.00 0.02 -0.26 -0.68 1.06 -0.01

Sum of the work: 1.89 eV. Energy above the relaxed shape: 1.96 eV

CC(=O)C/N=C/C=C\c1ccc(C#N)cc1:

28
positions, displacements, forces, work
C 0.84 -3.52 2.77 -0.01 -0.02 0.00 0.57 0.64 -0.10 0.01
C 0.62 -2.09 2.28 0.03 0.02 0.01 -0.26 -0.59 -0.14 0.01
O -0.38 -1.79 1.66 0.02 0.03 0.02 0.19 0.10 0.10 0.00
C 1.74 -1.08 2.58 0.05 0.01 0.01 -2.33 0.47 -1.59 0.06
N 1.20 0.26 2.57 0.01 0.00 -0.02 1.08 -1.42 3.51 0.03
C 0.87 0.72 1.48 0.00 -0.02 0.03 -0.06 0.15 -4.36 0.07
C 0.31 2.03 1.34 0.03 -0.04 0.00 -2.05 2.91 -1.31 0.09
C -0.37 2.56 0.23 -0.02 0.01 -0.03 2.10 -2.48 3.36 0.08
C -0.69 1.81 -0.93 -0.04 0.00 0.05 0.04 -0.37 -3.41 0.09
C -1.03 0.45 -0.96 0.01 -0.02 0.01 -0.16 0.53 1.05 0.00
C -1.33 -0.20 -2.15 -0.01 -0.01 0.00 -0.01 -1.42 0.70 -0.01
C -1.22 0.45 -3.35 0.01 -0.03 0.02 0.04 1.68 -1.18 0.04
C -1.51 -0.21 -4.59 0.00 -0.01 0.01 -0.13 -0.43 -0.47 0.00
N -1.75 -0.75 -5.59 -0.01 0.00 0.00 0.13 0.34 0.54 0.00
C -0.86 1.85 -3.40 0.01 0.02 -0.01 -0.09 -1.15 0.32 0.01
C -0.58 2.50 -2.22 0.01 0.01 -0.02 -0.61 -1.34 1.68 0.03
H 0.67 -3.51 3.84 -0.05 0.00 -0.01 0.21 -0.18 0.02 0.01
H 0.17 -4.21 2.30 0.02 -0.01 -0.01 -0.39 -0.09 -0.18 0.00
H 1.87 -3.83 2.54 -0.01 -0.03 -0.03 -0.23 0.14 0.34 0.01
H 2.43 -1.25 1.78 -0.02 0.00 -0.02 0.85 -0.08 -0.42 0.00
H 2.14 -1.31 3.50 -0.01 0.02 -0.03 1.11 -0.37 1.79 0.04
H 1.08 0.19 0.50 0.04 0.00 -0.02 -0.25 0.32 0.82 0.01
H 0.39 2.69 2.22 0.00 -0.01 0.00 0.07 -0.44 -0.41 0.00
H -0.68 3.56 0.26 -0.01 -0.02 -0.02 -0.27 1.32 0.10 0.01
H -1.14 -0.09 -0.02 0.01 -0.03 0.01 0.00 0.13 -0.33 0.00
H -1.63 -1.26 -2.12 0.00 -0.03 0.02 0.23 0.84 -0.11 0.01
H -0.83 2.35 -4.35 -0.03 0.00 -0.01 0.07 0.03 -0.04 0.00
H -0.30 3.52 -2.17 0.02 -0.01 0.05 0.15 0.75 -0.28 0.01

Sum of the work: 0.61 eV. Energy above the relaxed shape: 0.62 eV